## Calculated conformers (gas phase, atoms numbered as in the SMILES, hydrogens last, ±0.1 kcal/mol)

### C[C@@H]1[C@H](P(C)C)OC[C@@]1(OC(F)(F)F)C(=O)c1nc(Cl)n[nH]1

{"conformer": "1", "shape": "C2-C3-P4-C5 172°; C8-C9-O10-C11 62°; C9-O10-C11-F12 175°; C8-C9-C15-O16 5°; C9-C15-C17-N18 -6°", "relative_energy_kcal_per_mol": 0.00}
{"conformer": "2", "shape": "C2-C3-P4-C5 -84°; C8-C9-O10-C11 171°; C9-O10-C11-F12 48°; C8-C9-C15-O16 119°; C9-C15-C17-N18 2°", "relative_energy_kcal_per_mol": 0.62}
{"conformer": "3", "shape": "C2-C3-P4-C5 174°; C8-C9-O10-C11 173°; C9-O10-C11-F12 -72°; C8-C9-C15-O16 119°; C9-C15-C17-N18 2°", "relative_energy_kcal_per_mol": 0.97}
{"conformer": "4", "shape": "C2-C3-P4-C5 -175°; C8-C9-O10-C11 53°; C9-O10-C11-F12 140°; C8-C9-C15-O16 -135°; C9-C15-C17-N18 1°", "relative_energy_kcal_per_mol": 1.03}

### C[C@@H]1[C@@H](S(C)(=O)=O)O[C@H](O)N(C#N)[C@]1(CC#N)O[C@H](Cl)C(F)(F)F

{"conformer": "1", "shape": "C2-C3-S4-C5 178°; O8-C9-O10-H34 -59°; N11-C14-C15-C16 -57°; N11-C14-O18-C19 44°; C14-O18-C19-Cl20 -103°", "relative_energy_kcal_per_mol": 0.00}
{"conformer": "2", "shape": "C2-C3-S4-C5 -178°; O8-C9-O10-H34 97°; N11-C14-C15-C16 67°; N11-C14-O18-C19 44°; C14-O18-C19-Cl20 -105°", "relative_energy_kcal_per_mol": 0.43}
{"conformer": "3", "shape": "C2-C3-S4-C5 161°; O8-C9-O10-H34 -135°; N11-C14-C15-C16 64°; N11-C14-O18-C19 61°; C14-O18-C19-Cl20 -108°", "relative_energy_kcal_per_mol": 1.46}
{"conformer": "4", "shape": "C2-C3-S4-C5 56°; O8-C9-O10-H34 63°; N11-C14-C15-C16 66°; N11-C14-O18-C19 63°; C14-O18-C19-Cl20 -114°", "relative_energy_kcal_per_mol": 2.98}
{"conformer": "5", "shape": "C2-C3-S4-C5 161°; O8-C9-O10-H34 -155°; N11-C14-C15-C16 -48°; N11-C14-O18-C19 79°; C14-O18-C19-Cl20 -82°", "relative_energy_kcal_per_mol": 3.83}